**Isomers, computed (isolated molecules, 298.15 K)**

C12H17NO (±0.03 eV):

| isomer | relative enthalpy (eV) |
| --- | --- |
| CCc1cc(C(C)=O)cc(N(C)C)c1 | 0.707 |
| CC(=O)Nc1ccccc1C(C)(C)C | 0.000 |
| CN(C)c1c(CO)cccc1C1CC1 | 2.116 |

C11H13F3N6O3S (±0.015 eV):

| isomer | relative enthalpy (eV) |
| --- | --- |
| FC(F)(F)Oc1nnncc1NO/C=N/[C@@]12CCNC[C@H]1OCS2 | 0.069 |
| FC(F)(F)Oc1nnncc1NO/C=N\[C@@]12CCNC[C@@H]1OCS2 | 0.366 |
| FC(F)(F)Oc1nnncc1NO/C=N\[C@@]12CCNC[C@H]1OCS2 | 0.287 |
| FC(F)(F)Oc1nnncc1NO/C=N/[C@@]12CCNC[C@@H]1OCS2 | 0.000 |

C7H7F2N3O (±0.01 eV):

| isomer | relative enthalpy (eV) |
| --- | --- |
| CO/N=C/c1nccnc1C(F)F | 0.000 |
| CO/N=C\c1nccnc1C(F)F | 0.084 |